Computed vibrations (isolated molecules, harmonic)

C#C[C@H]1CN[C@]2(OC(=O)c3ccccc3)[C@H](CCC[C@@H]2C(=O)S)C1, C19H21NO3S:

Vibrational wavenumbers, cm⁻¹: 22, 31, 37, 48, 59, 76, 96, 118, 132, 158, 169, 174, 202, 235, 245, 252, 297, 300, 321, 344, 361, 383, 401, 411, 416, 444, 458, 464, 470, 487, 523, 550, 573, 624, 625, 644, 654, 662, 686, 698, 719, 727, 744, 780, 802, 820, 823, 840, 865, 868, 871, 882, 896, 932, 944, 956, 959, 988, 1001, 1015, 1018, 1025, 1044, 1047, 1065, 1084, 1096, 1109, 1121, 1138, 1140, 1148, 1175, 1179, 1191, 1194, 1210, 1226, 1250, 1278, 1291, 1317, 1318, 1328, 1338, 1344, 1347, 1364, 1375, 1382, 1389, 1394, 1408, 1413, 1428, 1485, 1485, 1489, 1494, 1503, 1511, 1528, 1537, 1632, 1650, 1746, 1762, 2172, 2706, 2974, 3030, 3037, 3039, 3051, 3054, 3067, 3079, 3082, 3083, 3094, 3105, 3105, 3185, 3195, 3204, 3213, 3215, 3463, 3551
Zero-point energy: 962.9 kJ/mol
Entropy at 298.15 K (vibrations below 60 cm^-1 counted as 60): 636.9 J/(mol K)
Rotational constants (GHz): 0.345, 0.159, 0.142

C#C[C@H]1CN[C@]2(OC(=O)c3ccccc3)[C@@H](CCC[C@@H]2C(=O)S)C1, C19H21NO3S:

Vibrational wavenumbers, cm⁻¹: 18, 25, 30, 48, 65, 86, 97, 115, 136, 146, 158, 165, 174, 205, 246, 268, 274, 298, 309, 310, 328, 368, 400, 411, 424, 447, 453, 460, 474, 481, 501, 517, 541, 597, 624, 630, 634, 645, 652, 692, 698, 709, 721, 740, 805, 817, 820, 850, 866, 867, 873, 881, 906, 930, 950, 958, 979, 1001, 1014, 1018, 1028, 1030, 1040, 1046, 1066, 1087, 1096, 1102, 1119, 1138, 1145, 1152, 1156, 1174, 1185, 1193, 1228, 1245, 1264, 1288, 1298, 1314, 1324, 1336, 1342, 1345, 1347, 1352, 1359, 1378, 1385, 1391, 1402, 1407, 1431, 1484, 1484, 1491, 1498, 1501, 1521, 1528, 1529, 1632, 1650, 1744, 1752, 2171, 2703, 3008, 3026, 3039, 3048, 3050, 3071, 3079, 3083, 3086, 3094, 3098, 3106, 3110, 3184, 3194, 3204, 3213, 3217, 3462, 3602
Zero-point energy: 961.3 kJ/mol
Entropy at 298.15 K (vibrations below 60 cm^-1 counted as 60): 642.8 J/(mol K)
Rotational constants (GHz): 0.267, 0.204, 0.142

CC(=O)CCOC(=N)Cc1ccc(Cl)cc1, C12H14ClNO2:

Vibrational wavenumbers, cm⁻¹: 22, 34, 49, 64, 72, 85, 128, 164, 179, 200, 230, 316, 327, 333, 368, 386, 416, 426, 461, 482, 507, 583, 616, 641, 655, 703, 757, 770, 813, 822, 841, 849, 868, 886, 948, 959, 968, 976, 985, 1031, 1036, 1068, 1115, 1119, 1121, 1125, 1176, 1199, 1205, 1223, 1240, 1308, 1311, 1322, 1340, 1377, 1387, 1406, 1430, 1438, 1462, 1469, 1481, 1482, 1491, 1530, 1620, 1644, 1706, 1777, 3032, 3041, 3065, 3093, 3103, 3110, 3123, 3159, 3160, 3176, 3200, 3211, 3215, 3527
Zero-point energy: 632.5 kJ/mol
Entropy at 298.15 K (vibrations below 60 cm^-1 counted as 60): 533.1 J/(mol K)
Rotational constants (GHz): 0.732, 0.335, 0.265